Conformers of C[P@@](C[C@H](N)F)c1nnnn1C(=O)CO (calculated, isolated molecules, atoms numbered as in the SMILES, hydrogens last, machine-learned potential, ±0.1 kcal/mol)

conformer: shape | energy above the lowest (kcal/mol)
1: C1-P2-C3-C4 178°; P2-C3-C4-N5 54°; C3-C4-N5-H22 -60°; C1-P2-C7-N8 -10°; N10-N11-C12-O13 174°; hydrogen bond O15-H···O13 2.08 Å | 0.00
2: C1-P2-C3-C4 -90°; P2-C3-C4-N5 178°; C3-C4-N5-H22 -180°; C1-P2-C7-N8 -110°; N10-N11-C12-O13 178°; hydrogen bond O15-H···O13 2.09 Å | 0.67
3: C1-P2-C3-C4 -60°; P2-C3-C4-N5 -49°; C3-C4-N5-H22 -178°; C1-P2-C7-N8 11°; N10-N11-C12-O13 -177°; hydrogen bond O15-H···O13 2.09 Å | 1.03
4: C1-P2-C3-C4 177°; P2-C3-C4-N5 54°; C3-C4-N5-H22 176°; C1-P2-C7-N8 -9°; N10-N11-C12-O13 175°; hydrogen bond N5-H···O13 2.27 Å; hydrogen bond O15-H···N10 2.13 Å | 1.49
5: C1-P2-C3-C4 179°; P2-C3-C4-N5 175°; C3-C4-N5-H22 178°; C1-P2-C7-N8 -108°; N10-N11-C12-O13 172°; hydrogen bond O15-H···N10 2.15 Å | 2.66